Reaction energies, computed (gas phase, 298.15 K, from a machine-learned potential, ±2 kJ/mol):

{"reaction": "C=Cc1nc(Cl)cs1 + O (water) -> CC(O)c1nc(Cl)cs1", "type": "addition of water to the C=C bond", "delta_h_kj_per_mol": -41.4, "delta_g_kj_per_mol": 5.9}
{"reaction": "C=Cc1nc(Cl)cs1 + [H][H] (hydrogen) -> CCc1nc(Cl)cs1", "type": "hydrogenation of the C=C bond", "delta_h_kj_per_mol": -119.9, "delta_g_kj_per_mol": -84.2}
{"reaction": "C=Cc1nc(Cl)cs1 + Br (hydrogen bromide) -> Clc1csc(CCBr)n1", "type": "addition of hydrogen bromide to the C=C bond", "delta_h_kj_per_mol": -62.2, "delta_g_kj_per_mol": -16.1}
{"reaction": "C=Cc1nc(Cl)cs1 + Cl (hydrogen chloride) -> ClCCc1nc(Cl)cs1", "type": "addition of hydrogen chloride to the C=C bond", "delta_h_kj_per_mol": -52.9, "delta_g_kj_per_mol": -7.7}
{"reaction": "C=Cc1nc(O)cs1 + C (methane) -> C=C (ethylene) + Cc1nc(O)cs1", "type": "exchange of groups with methane", "delta_h_kj_per_mol": 28.8, "delta_g_kj_per_mol": 22.1}
{"reaction": "C=Cc1nc(O)cs1 + O (water) -> CC(O)c1nc(O)cs1", "type": "addition of water to the C=C bond", "delta_h_kj_per_mol": -39.1, "delta_g_kj_per_mol": 7.4}
{"reaction": "C=Cc1nc(O)cs1 + C=CC=C (1,3-butadiene) -> Oc1csc(C2CC=CCC2)n1", "type": "Diels-Alder reaction with 1,3-butadiene", "delta_h_kj_per_mol": -159.9, "delta_g_kj_per_mol": -98.8}
{"reaction": "C=Cc1nc(O)cs1 + Br (hydrogen bromide) -> Oc1csc(CCBr)n1", "type": "addition of hydrogen bromide to the C=C bond", "delta_h_kj_per_mol": -61.4, "delta_g_kj_per_mol": -16.4}
{"reaction": "C=Cc1nc(OC)cs1 + ClCl (chlorine) -> C=Cc1nc(OC)c(Cl)s1 + Cl (hydrogen chloride)", "type": "chlorination of the aromatic ring", "delta_h_kj_per_mol": -99.6, "delta_g_kj_per_mol": -99.2}
{"reaction": "C=Cc1nc(OC)cs1 + Cl (hydrogen chloride) -> COc1csc(C(C)Cl)n1", "type": "addition of hydrogen chloride to the C=C bond", "delta_h_kj_per_mol": -52.8, "delta_g_kj_per_mol": -8.2}
{"reaction": "C=Cc1nc(OC)cs1 + O (water) -> COc1csc(CCO)n1", "type": "addition of water to the C=C bond", "delta_h_kj_per_mol": -37.0, "delta_g_kj_per_mol": 11.2}
{"reaction": "C=Cc1nccs1 + O (water) -> CC(O)c1nccs1", "type": "addition of water to the C=C bond", "delta_h_kj_per_mol": -43.5, "delta_g_kj_per_mol": 4.3}
{"reaction": "C=Cc1nccs1 + C (methane) -> C=C (ethylene) + Cc1nccs1", "type": "exchange of groups with methane", "delta_h_kj_per_mol": 28.2, "delta_g_kj_per_mol": 22.2}
{"reaction": "C=Cc1nccs1 + O (water) -> OCCc1nccs1", "type": "addition of water to the C=C bond", "delta_h_kj_per_mol": -38.9, "delta_g_kj_per_mol": 9.8}
{"reaction": "C=Cc1nccs1 + Cl (hydrogen chloride) -> CC(Cl)c1nccs1", "type": "addition of hydrogen chloride to the C=C bond", "delta_h_kj_per_mol": -53.9, "delta_g_kj_per_mol": -8.9}